## Geometry, computed (isolated molecules, Å, at the energy minimum)

34
C10H15N7O2
H 0.317 4.280 0.614
H 0.231 2.256 -2.081
C -0.345 -0.248 1.796
C -0.473 1.919 1.744
H 1.688 1.828 1.824
H 0.961 3.115 2.762
H -0.050 0.905 3.714
N -0.664 -2.411 -2.034
H 1.275 0.555 -0.301
H -1.707 -5.826 -3.216
H 2.049 4.164 0.911
C -0.629 0.791 0.688
H -1.728 0.786 3.152
N 0.834 -3.187 -0.573
N 0.256 2.248 -1.072
N -1.408 -4.927 -2.888
N 0.865 -1.896 -0.499
O -0.874 0.287 -2.603
H -1.782 -4.086 -3.288
C 0.261 0.883 -0.559
C -0.689 0.840 2.834
C -0.272 -0.036 -1.624
H 2.206 2.459 -0.641
C -0.107 -3.487 -1.511
H 0.709 -0.519 1.824
H -1.673 0.751 0.373
H -0.937 -1.160 1.798
N -0.042 -1.442 -1.376
C 0.893 2.582 1.808
N 1.362 3.029 -0.647
C -0.474 -4.880 -1.910
H -1.239 2.691 1.684
O 0.033 -5.845 -1.385
C 1.154 3.583 0.683

Structure: NC(=O)c1nnn(C(=O)[C@H]2NNCC[C@@H]3CC[C@@H]32)n1

27
C10H8N6O3
N 0.310 0.991 -0.754
N -2.311 3.109 0.400
C 3.260 -3.110 -0.947
O -0.104 3.214 -1.284
O -3.274 -0.636 2.696
C 2.896 -1.133 -2.271
C -0.339 2.194 -0.726
N -3.192 2.666 1.250
C 1.806 -1.373 -0.130
H -4.905 2.074 2.762
H 3.732 -4.073 -0.814
O 1.864 1.482 -2.362
C -3.618 0.502 2.463
N -1.786 0.991 0.860
C 2.040 -0.632 -1.290
N -4.691 1.122 2.999
H -5.259 0.616 3.652
C 2.419 -2.609 0.040
C 3.499 -2.370 -2.102
H 1.176 -0.995 0.664
H -0.091 0.262 -0.186
C 1.439 0.708 -1.545
C -2.859 1.377 1.521
N -1.484 2.093 0.182
H 2.242 -3.175 0.943
H 3.075 -0.537 -3.154
H 4.156 -2.758 -2.867

Structure: NC(=O)c1nnn(C(=O)NC(=O)c2ccccc2)n1

34
C12H11BrF2N6O2
Br -0.569 4.308 -1.245
C 2.973 -2.720 1.128
H 0.293 -2.449 1.711
F 0.650 -1.557 -2.031
H -3.321 4.048 -2.113
C -1.881 2.975 -0.949
N 3.145 0.758 0.313
C -3.888 1.120 -0.492
C -0.298 1.571 0.498
H -5.109 2.379 -1.735
N 0.209 -1.210 0.146
C -1.614 1.870 -0.144
N 1.850 0.517 0.059
C 1.536 -0.773 0.293
H 4.496 -3.914 1.741
H -0.525 -1.025 1.960
F -1.345 -2.009 -1.283
N 4.255 -2.994 1.426
N -0.370 -1.787 1.312
C 2.723 -1.331 0.712
C 0.956 1.558 -0.383
C -4.136 2.233 -1.288
O 2.058 -3.534 1.188
N 3.677 -0.364 0.708
H 0.249 -3.101 -0.827
H -2.429 0.081 0.695
C -2.639 0.947 0.084
C -0.038 -2.061 -0.982
O -0.231 1.267 1.667
H 1.493 2.497 -0.287
H -4.664 0.388 -0.321
C -3.135 3.170 -1.512
H 0.687 1.407 -1.427
H 4.943 -2.264 1.377

Structure: NC(=O)c1nnn(CC(=O)c2ccccc2Br)c1N(N)C(F)F

30
C14H10N4OS
H -5.031 0.878 2.176
C -5.191 -0.456 0.500
H -6.227 -0.216 0.307
C -3.187 -0.151 1.804
H 2.173 2.082 -1.845
N 4.085 -0.718 0.488
H -0.299 2.208 -1.852
C 4.652 1.031 -1.032
C -2.526 -1.080 1.001
C -4.533 -1.385 -0.299
C -0.584 0.597 -0.462
H -5.055 -1.868 -1.113
N 1.988 -1.387 1.136
C 0.204 1.471 -1.241
S -0.845 -1.517 1.350
H -2.681 -2.423 -0.661
H 6.074 -0.059 -0.066
N 3.265 -1.524 1.207
C 0.006 -0.360 0.332
C 1.575 1.415 -1.248
C 2.208 0.442 -0.440
C -4.519 0.160 1.551
O 4.357 1.905 -1.828
C -3.202 -1.700 -0.050
C 3.601 0.218 -0.298
H -1.660 0.686 -0.496
C 1.428 -0.434 0.341
H 6.666 1.172 -1.169
N 5.913 0.692 -0.714
H -2.656 0.318 2.620

Structure: NC(=O)c1nnnc2c(Sc3ccccc3)cccc12

24
C8H4N10O2
N -2.230 -2.406 -3.116
C 0.786 -0.873 0.230
H -2.368 2.345 2.233
C 1.419 0.304 0.897
C 0.714 1.324 1.515
O -1.344 0.196 1.338
C -0.780 1.235 1.644
N -0.124 0.588 -1.486
N -1.373 2.340 2.109
N 1.325 2.377 2.051
H -0.662 -3.591 -0.708
C -1.561 -1.290 -2.660
H -0.809 3.132 2.365
C -0.797 -1.646 -1.559
N -1.033 -2.956 -1.394
N -1.610 -0.051 -3.159
C 2.793 0.447 0.947
N -0.883 0.865 -2.568
N -1.902 -3.388 -2.350
N 3.381 1.509 1.506
O 1.022 -2.011 0.573
H 3.460 -0.294 0.528
N 2.644 2.470 2.028
C -0.068 -0.625 -0.963

Structure: NC(=O)c1nnncc1C(=O)c1nnnc2nn[nH]c12

33
C14H10N6O3
H -2.941 4.301 -0.273
O 0.028 -1.561 -1.470
H 0.559 1.830 -0.186
H -4.245 0.490 2.216
N 4.279 -1.828 -0.937
C -0.473 1.991 0.079
H -0.206 0.058 -3.386
C 0.797 -0.617 1.021
H 0.382 -2.668 0.528
N 4.482 -1.194 -2.029
O 3.240 -3.203 1.072
H -1.034 -2.041 2.341
C -1.117 3.140 -0.310
C -2.460 3.387 0.043
C 2.364 -1.194 -1.764
N 3.305 -0.790 -2.580
C -0.611 -0.228 1.288
H -4.180 2.624 1.060
C -3.213 0.294 1.946
C 0.918 -0.984 -2.068
C 2.494 -2.449 0.527
N 0.730 -0.102 -3.063
C -2.510 1.267 1.192
N -2.705 -0.846 2.346
H -0.580 3.874 -0.896
H 1.153 -2.441 2.103
O 1.673 0.195 0.792
C -1.417 -1.090 1.999
H 1.523 0.261 -3.563
C -1.159 1.019 0.850
N 2.936 -1.857 -0.729
C 1.135 -2.098 1.068
C -3.147 2.461 0.783

Structure: NC(=O)c1nnnn1C(=O)CC(=O)c1cncc2ccccc12